Reaction enthalpies from bond strengths, calculated (gas phase, 298.15 K, bond dissociation enthalpies in kJ/mol, machine-learned potential, ±3 kJ/mol)

CC(=O)OC1CCCC(C(C)(C)C)N1 + S -> CC(=O)S + CC(C)(C)C1CCCC(O)N1
Broken: C-O in CC(=O)OC1CCCC(C(C)(C)C)N1 427, S-H in S 380
Formed: C-S in CC(=O)S 310, O-H in CC(C)(C)C1CCCC(O)N1 443
ΔH = 807 - 753 = 54 kJ/mol